Calculated tautomeric equilibria (gas phase, 298.15 K, from a machine-learned potential, ±0.6 kcal/mol)

tautomer A                   tautomer B                   ΔH (A to B) (kcal/mol)  ΔG (A to B) (kcal/mol)
C=C(O)OC1CC=C(O)C(C(C)=O)C1  CC(=O)OC1CCC(=O)C(C(C)=O)C1  -35.5                   -35.7
C=C(O)OC1CCC(=O)C(C(C)=O)C1  CC(=O)OC1CCC(=O)C(C(C)=O)C1  -26.5                   -26.3
CC(=O)OC1CC=C(O)C(C(C)=O)C1  CC(=O)OC1CCC(=O)C(C(C)=O)C1  -8.4                    -8.4
CC(=O)OC1CCC(=O)C(=C(C)O)C1  CC(=O)OC1CCC(=O)C(C(C)=O)C1  1.8                     2.4